Conformers, calculated (isolated molecules, atoms numbered as in the SMILES, hydrogens last, machine-learned potential, ±0.004 eV):

O=C/C(=C\[C@@H]1SCCCC[C@H]1C#Cc1ccncc1)C1CC1

conformer: shape | energy above the lowest (eV)
- 1: O1-C2-C3-C4 -171°; C3-C4-C5-S6 -135°; C2-C3-C20-C21 91° | 0.000
- 2: O1-C2-C3-C4 19°; C3-C4-C5-S6 -130°; C2-C3-C20-C21 -77° | 0.051
- 3: O1-C2-C3-C4 20°; C3-C4-C5-S6 -129°; C2-C3-C20-C21 150° | 0.060
- 4: O1-C2-C3-C4 -177°; C3-C4-C5-S6 -83°; C2-C3-C20-C21 99° | 0.108

O=C/C(=C/O)[C@@H]1CCC[C@@H]1Cl

- 1: O1-C2-C3-C4 179°; C3-C4-O5-H14 17°; C2-C3-C6-C7 -130° | 0.000
- 2: O1-C2-C3-C4 -174°; C3-C4-O5-H14 -18°; C2-C3-C6-C7 26° | 0.113
- 3: O1-C2-C3-C4 179°; C3-C4-O5-H14 179°; C2-C3-C6-C7 -166° | 0.147
- 4: O1-C2-C3-C4 180°; C3-C4-O5-H14 -180°; C2-C3-C6-C7 55° | 0.191
- 5: O1-C2-C3-C4 6°; C3-C4-O5-H14 17°; C2-C3-C6-C7 -128° | 0.202

O=C/C(=C/O)[C@@H]1CCC[C@H]1Cl

- 1: O1-C2-C3-C4 -169°; C3-C4-O5-H14 -13°; C2-C3-C6-C7 47° | 0.000
- 2: O1-C2-C3-C4 180°; C3-C4-O5-H14 -179°; C2-C3-C6-C7 59° | 0.087
- 3: O1-C2-C3-C4 174°; C3-C4-O5-H14 19°; C2-C3-C6-C7 -60° | 0.094
- 4: O1-C2-C3-C4 -178°; C3-C4-O5-H14 178°; C2-C3-C6-C7 -113° | 0.145
- 5: O1-C2-C3-C4 -177°; C3-C4-O5-H14 -3°; C2-C3-C6-C7 -122° | 0.171

O=C/C(=C/c1cncs1)c1cncc2ncncc12

- 1: O1-C2-C3-C4 3°; C3-C4-C5-C6 178°; C2-C3-C10-C11 -77° | 0.000
- 2: O1-C2-C3-C4 178°; C3-C4-C5-C6 22°; C2-C3-C10-C11 61° | 0.019
- 3: O1-C2-C3-C4 -176°; C3-C4-C5-C6 -13°; C2-C3-C10-C11 109° | 0.021
- 4: O1-C2-C3-C4 -175°; C3-C4-C5-C6 -13°; C2-C3-C10-C11 111° | 0.021
- 5: O1-C2-C3-C4 1°; C3-C4-C5-C6 22°; C2-C3-C10-C11 59° | 0.075

O=C/C(=N/O)[C@@]1(C(F)(F)F)[C@@H](O)C[C@@H]1/C=C/C(=O)O

- 1: O1-C2-C3-N4 174°; C3-N4-O5-H21 -179°; C2-C3-C6-C7 -85°; C3-C6-C7-F8 56°; C6-C11-O12-H23 -83°; hydrogen bond O12-H···O1 2.01 Å | 0.000
- 2: O1-C2-C3-N4 175°; C3-N4-O5-H21 180°; C2-C3-C6-C7 -85°; C3-C6-C7-F8 176°; C6-C11-O12-H23 -84°; hydrogen bond O12-H···O1 2.02 Å | 0.016
- 3: O1-C2-C3-N4 178°; C3-N4-O5-H21 177°; C2-C3-C6-C7 95°; C3-C6-C7-F8 59°; C6-C11-O12-H23 -79°; hydrogen bond O12-H···O5 2.06 Å | 0.055
- 4: O1-C2-C3-N4 179°; C3-N4-O5-H21 177°; C2-C3-C6-C7 95°; C3-C6-C7-F8 59°; C6-C11-O12-H23 -79°; hydrogen bond O12-H···O5 2.06 Å | 0.057
- 5: O1-C2-C3-N4 -180°; C3-N4-O5-H21 176°; C2-C3-C6-C7 95°; C3-C6-C7-F8 58°; C6-C11-O12-H23 -79°; hydrogen bond O12-H···O5 2.06 Å | 0.089

O=C/C(=N/O)[C@@]1(C(F)(F)F)[C@@H](O)C[C@@H]1/C=C\C(=O)O

- 1: O1-C2-C3-N4 173°; C3-N4-O5-H21 177°; C2-C3-C6-C7 93°; C3-C6-C7-F8 -55°; C6-C11-O12-H23 -78°; hydrogen bond O12-H···O5 2.04 Å | 0.000
- 2: O1-C2-C3-N4 174°; C3-N4-O5-H21 177°; C2-C3-C6-C7 93°; C3-C6-C7-F8 -55°; C6-C11-O12-H23 -78°; hydrogen bond O12-H···O5 2.04 Å | 0.076
- 3: O1-C2-C3-N4 -170°; C3-N4-O5-H21 179°; C2-C3-C6-C7 -84°; C3-C6-C7-F8 -58°; C6-C11-O12-H23 159° | 0.113
- 4: O1-C2-C3-N4 173°; C3-N4-O5-H21 -176°; C2-C3-C6-C7 96°; C3-C6-C7-F8 -174°; C6-C11-O12-H23 142° | 0.126
- 5: O1-C2-C3-N4 -14°; C3-N4-O5-H21 176°; C2-C3-C6-C7 92°; C3-C6-C7-F8 -59°; C6-C11-O12-H23 -75°; hydrogen bond O12-H···O5 2.02 Å | 0.190